**Electron affinities of radicals, calculated (isolated molecules, 298.15 K, ±0.5 kcal/mol)**

| radical | anion | electron affinity (kcal/mol) |
| --- | --- | --- |
| CC#C[C](C=O)CS | CC#C[C-](C=O)CS | 50.5 |
| CC#CC(C=O)C[S] | CC#CC(C=O)C[S-] | 56.8 |
| CC#CC[C](Cl)C=O | CC#CC[C-](Cl)C=O | 48.2 |
| CC#CC[C](N)C=O | CC#CC[C-](N)C=O | 27.3 |
| CC#CCC([NH])C=O | CC#CCC([NH-])C=O | 38.8 |
| CC#CC[CH]C=O | CC#CC[CH-]C=O | 43.3 |
| [CH2]C(=O)C(C)C=O | [CH2-]C(=O)C(C)C=O | 52.6 |
| C[C](C=O)C(C)=O | CC(=O)[C-](C)C=O | 60.8 |
| [CH2]C(=O)C(C=O)CO | [CH2-]C(=O)C(C=O)CO | 62.7 |
| CC(=O)[C](C=O)CO | CC(=O)[C-](C=O)CO | 69.6 |
| [CH2]C(=O)CCC(C)C=O | [CH2-]C(=O)CCC(C)C=O | 47.6 |
| CC(=O)[CH]CC(C)C=O | CC(=O)[CH-]CC(C)C=O | 47.2 |
| C[C](C=O)CCC(C)=O | CC(=O)CC[C-](C)C=O | 45.5 |
| [CH2]C(=O)CCCC=O | [CH2-]C(=O)CCCC=O | 48.7 |
| CC(=O)[CH]CCC=O | CC(=O)[CH-]CCC=O | 46.8 |
| CC(=O)CC[CH]C=O | CC(=O)CC[CH-]C=O | 47.0 |
| [CH2]C(=O)NCCC=O | [CH2-]C(=O)NCCC=O | 39.1 |
| CC(=O)NC[CH]C=O | CC(=O)NC[CH-]C=O | 56.6 |
| [CH2]C(=O)OC(C=O)CN | [CH2-]C(=O)OC(C=O)CN | 53.0 |
| CC(=O)O[C](C=O)CN | CC(=O)O[C-](C=O)CN | 46.5 |
| CC(=O)OC(C=O)C[NH] | CC(=O)OC(C=O)C[NH-] | 33.7 |
| C[C](C=O)C(C)C | C[C-](C=O)C(C)C | 36.1 |
| C[C](C=O)B(O)O | C[C-](C=O)B(O)O | 60.6 |
| CC(C=O)B([O])O | CC(C=O)B([O-])O | 82.0 |